**Computed vibrations (isolated molecules, harmonic)**

CC(=O)[C@H]1SCC[C@H]2S[C@@H]21, C7H10OS2

Vibrational wavenumbers, cm⁻¹: 45, 94, 110, 128, 192, 211, 247, 328, 358, 379, 423, 483, 514, 597, 640, 682, 712, 761, 857, 885, 922, 947, 976, 1033, 1036, 1065, 1109, 1134, 1140, 1168, 1191, 1207, 1252, 1306, 1310, 1320, 1388, 1403, 1440, 1472, 1474, 1484, 1499, 1777, 3041, 3055, 3061, 3072, 3098, 3111, 3111, 3126, 3159, 3165
Zero-point energy: 99.6 kcal/mol
Entropy at 298.15 K (vibrations below 60 cm^-1 counted as 60): 422.5 J/(mol K)
Rotational constants (GHz): 1.331, 0.872, 0.574

CC(=O)C1SCCCS1, C6H10OS2

Vibrational wavenumbers, cm⁻¹: 61, 116, 135, 165, 214, 226, 285, 323, 331, 385, 470, 558, 585, 662, 689, 722, 794, 831, 872, 902, 934, 981, 1032, 1045, 1076, 1133, 1165, 1183, 1226, 1278, 1299, 1320, 1337, 1388, 1392, 1460, 1472, 1474, 1479, 1488, 1766, 3029, 3043, 3054, 3069, 3082, 3086, 3113, 3119, 3132, 3166
Zero-point energy: 96.0 kcal/mol
Entropy at 298.15 K (vibrations below 60 cm^-1 counted as 60): 406.0 J/(mol K)
Rotational constants (GHz): 1.605, 1.093, 0.912